Conformers of CS(=O)(=O)C/C=N/CC1CC1 (computed, gas phase, atoms numbered as in the SMILES, hydrogens last, ±0.1 kcal/mol)

| conformer | shape | energy above the lowest (kcal/mol) |
| --- | --- | --- |
| 1 | C1-S2-C5-C6 68°; S2-C5-C6-N7 -100°; C6-N7-C8-C9 -112°; N7-C8-C9-C10 80° | 0.00 |
| 2 | C1-S2-C5-C6 70°; S2-C5-C6-N7 -97°; C6-N7-C8-C9 -110°; N7-C8-C9-C10 -80° | 0.86 |
| 3 | C1-S2-C5-C6 70°; S2-C5-C6-N7 -95°; C6-N7-C8-C9 -105°; N7-C8-C9-C10 -76° | 0.87 |
| 4 | C1-S2-C5-C6 -70°; S2-C5-C6-N7 105°; C6-N7-C8-C9 -114°; N7-C8-C9-C10 154° | 0.91 |